Calculated reaction thermochemistry (gas phase, 298.15 K, from a machine-learned potential, ±3 kJ/mol)

{"reaction": "CN(C[Si](C)(C)C)C(=O)CCC(Br)CBr ⇌ C=CCCC(=O)N(C)C[Si](C)(C)C + bromine, BrBr", "type": "reverse of the addition of bromine to the C=C bond", "delta_h_kj_per_mol": 133}
{"reaction": "C=CCCC(=O)O + CNCc1ccc(F)cc1 ⇌ C=CCCC(=O)N(C)Cc1ccc(F)cc1 + water, O", "type": "reverse of the hydrolysis of the C(=O)-N bond", "delta_h_kj_per_mol": -26}
{"reaction": "C=CCCN(C)C(=O)C(Cl)SC + hydrogen chloride, Cl ⇌ C=CCCN(C)C(=O)CSC + chlorine, ClCl", "type": "reverse of the chlorination of a saturated carbon", "delta_h_kj_per_mol": 104}